# Geometry (computed, isolated molecules, Å, at the energy minimum)

30
C12H17P
H 0.963 1.992 -1.362
P -2.937 -0.753 -0.491
C 2.920 -0.711 1.732
H 0.285 2.111 0.259
H 5.209 0.274 -0.560
C 1.900 0.718 0.065
C -0.408 0.432 -0.866
H -2.250 -2.076 1.428
C 4.258 0.178 -0.057
C -4.324 0.454 -0.433
H -4.317 1.062 -1.336
C -3.100 -1.429 1.212
H -4.255 1.108 0.437
C 3.137 0.829 -0.565
H 0.843 -1.034 -1.787
H 0.844 -0.164 1.711
C 1.804 -0.062 1.219
C 0.674 1.412 -0.483
H -1.696 1.105 0.629
H -0.867 -1.168 -2.237
H 3.223 1.428 -1.463
C -1.565 0.395 -0.188
H 0.144 0.125 -2.904
C 4.152 -0.594 1.094
H -4.008 -2.027 1.279
C -0.065 -0.471 -2.013
H 2.830 -1.310 2.627
H -3.142 -0.636 1.961
H -5.270 -0.087 -0.395
H 5.019 -1.102 1.490
SMILES: C/C(=C\P(C)C)Cc1ccccc1

21
C6H10F3OP
F -2.167 1.545 -3.337
H 2.642 -1.331 -0.117
H 2.771 0.383 0.323
C 2.517 -0.612 0.690
H -2.844 -1.534 -0.144
P 0.793 -0.693 1.321
C -1.353 1.274 -2.332
H 1.494 0.539 3.287
F -1.393 2.298 -1.480
H 3.204 -0.879 1.494
H -1.759 -2.397 -1.226
C -0.042 0.085 -0.088
H -1.327 -2.210 0.486
C -1.104 -0.453 -0.692
O -1.770 0.118 -1.781
C -1.796 -1.730 -0.366
C 0.839 0.761 2.444
H 0.360 1.028 -0.439
H 1.206 1.655 1.937
H -0.160 0.955 2.831
F -0.112 1.200 -2.812
SMILES: C/C(=C\P(C)C)OC(F)(F)F

28
C12H14NP
H 0.257 3.364 0.682
H -0.305 2.492 2.095
P 2.091 -1.067 -0.201
C 0.497 2.542 1.358
H 0.510 0.603 -2.021
C -1.562 0.128 -2.276
C 3.459 -1.621 0.893
N -4.882 -0.731 -3.010
C -0.571 0.837 -0.183
H 3.174 -1.605 1.945
C -2.940 0.348 -0.302
C 1.747 0.518 0.627
C -0.456 0.531 -1.542
C -3.954 -0.391 -2.406
H -1.467 -0.109 -3.326
H 0.640 -2.017 1.542
C -2.807 0.030 -1.655
H -3.908 0.271 0.173
H -0.199 -1.902 -0.019
H 0.998 -3.171 0.238
H 4.326 -0.978 0.747
H 2.582 0.923 1.192
H 1.423 2.775 1.880
H 3.745 -2.635 0.617
C 0.620 1.250 0.598
H -1.938 0.993 1.469
C -1.830 0.756 0.420
C 0.748 -2.134 0.464
SMILES: C/C(=C/P(C)C)c1ccc(C#N)cc1